Calculated bonds broken and formed (gas phase, 298.15 K, bond dissociation enthalpies in kcal/mol, ±0.5 kcal/mol)

OCc1nc(Cl)cs1 + C → Cc1csc(CO)n1 + Cl
Broken: C-Cl in OCc1nc(Cl)cs1 97.1, C-H in C 104.7
Formed: C-C in Cc1csc(CO)n1 107.6, Cl-H in Cl 103.0
ΔH = 201.8 - 210.6 = -8.8 kcal/mol

CCc1ccc(Br)s1 + Br → BrCCc1ccc(Br)s1 + [H][H]
Broken: C-H in CCc1ccc(Br)s1 101.7, Br-H in Br 87.2
Formed: C-Br in BrCCc1ccc(Br)s1 71.0, H-H in [H][H] 104.1
ΔH = 188.9 - 175.1 = 13.8 kcal/mol

ClCC1C=CC1 + O → OC(Cl)C1C=CC1 + [H][H]
Broken: C-H in ClCC1C=CC1 97.3, O-H in O 118.6
Formed: C-O in OC(Cl)C1C=CC1 96.5, H-H in [H][H] 104.1
ΔH = 215.9 - 200.6 = 15.3 kcal/mol

[N-]=[N+]=NC(=O)CCO + Br → [N-]=[N+]=NC(=O)CC(O)Br + [H][H]
Broken: C-H in [N-]=[N+]=NC(=O)CCO 95.1, Br-H in Br 87.2
Formed: C-Br in [N-]=[N+]=NC(=O)CC(O)Br 68.6, H-H in [H][H] 104.1
ΔH = 182.3 - 172.7 = 9.6 kcal/mol

C#Cc1cocc1Cl + [H][H] → Clc1ccoc1 + C#C
Broken: C-C in C#Cc1cocc1Cl 147.5, H-H in [H][H] 104.1
Formed: C-H in Clc1ccoc1 121.4, C-H in C#C 133.2
ΔH = 251.6 - 254.6 = -3.0 kcal/mol

COc1cccc(S)n1 + ClCl → Cl + COc1ccc(Cl)c(S)n1
Broken: H-C in COc1cccc(S)n1 115.1, Cl-Cl in ClCl 57.8
Formed: H-Cl in Cl 103.0, C-Cl in COc1ccc(Cl)c(S)n1 97.9
ΔH = 172.9 - 200.9 = -28.0 kcal/mol